Calculated conformers (isolated molecules, atoms numbered as in the SMILES, hydrogens last, ±0.4 kJ/mol):

OCc1c(N[C@H]2CCC[C@@H]3CCC[C@@H]32)ccc2c1CCSC2

conformer	shape	relative energy (kJ/mol)
1	H23-O1-C2-C3 -50°; O1-C2-C3-C4 -64°; C3-C4-N5-C6 169°; C4-N5-C6-C7 168°; N5 on C6 axial; C11 on C10 equatorial; C13 on C14 axial; hydrogen bond N5-H···O1 2.09 Å	0.0
2	H23-O1-C2-C3 54°; O1-C2-C3-C4 65°; C3-C4-N5-C6 -174°; C4-N5-C6-C7 155°; N5 on C6 axial; C11 on C10 equatorial; C13 on C14 axial; hydrogen bond N5-H···O1 2.10 Å	1.3
3	H23-O1-C2-C3 -48°; O1-C2-C3-C4 106°; C3-C4-N5-C6 -66°; C4-N5-C6-C7 -168°; N5 on C6 axial; C11 on C10 equatorial; C13 on C14 axial	13.7
4	H23-O1-C2-C3 59°; O1-C2-C3-C4 -120°; C3-C4-N5-C6 -75°; C4-N5-C6-C7 171°; N5 on C6 axial; C11 on C10 equatorial; C13 on C14 axial	15.1
5	H23-O1-C2-C3 -48°; O1-C2-C3-C4 106°; C3-C4-N5-C6 -64°; C4-N5-C6-C7 -167°; N5 on C6 axial; C11 on C10 equatorial; C13 on C14 axial	15.5

OCc1c(NO)ncn1CN[C@H]1CC[C@H]2CCS[C@@H]21

conformer	shape	relative energy (kJ/mol)
1	H20-O1-C2-C3 67°; O1-C2-C3-C4 -109°; C3-C4-N5-O6 -112°; C4-N5-O6-H24 -47°; C8-N9-C10-N11 101°; hydrogen bond N11-H···O1 2.21 Å	0.0
2	H20-O1-C2-C3 -53°; O1-C2-C3-C4 84°; C3-C4-N5-O6 -55°; C4-N5-O6-H24 135°; C8-N9-C10-N11 98°	1.9
3	H20-O1-C2-C3 -135°; O1-C2-C3-C4 -124°; C3-C4-N5-O6 -83°; C4-N5-O6-H24 130°; C8-N9-C10-N11 82°	13.4
4	H20-O1-C2-C3 55°; O1-C2-C3-C4 -86°; C3-C4-N5-O6 52°; C4-N5-O6-H24 -132°; C8-N9-C10-N11 -112°	13.9
5	H20-O1-C2-C3 -51°; O1-C2-C3-C4 75°; C3-C4-N5-O6 -52°; C4-N5-O6-H24 133°; C8-N9-C10-N11 -115°; hydrogen bond O1-H···O6 2.15 Å	20.2